# Reaction enthalpies from bond strengths, computed (gas phase, 298.15 K, bond dissociation enthalpies in kcal/mol, machine-learned potential, ±0.6 kcal/mol)

O=C=C(CC1CO1)C(=O)O + ammonia (N) → aminooxirane (NC1CO1) + CC(=C=O)C(=O)O; broken C-C in O=C=C(CC1CO1)C(=O)O 89.0, N-H in ammonia (N) 107.2; formed C-N in aminooxirane (NC1CO1) 97.5, C-H in CC(=C=O)C(=O)O 93.4; ΔH 196.2 - 190.9 = 5.3 kcal/mol

O=C=C(CCCl)c1ccncc1 + ammonia (N) → NC(=C=O)CCCl + pyridine (c1ccncc1); broken C-C in O=C=C(CCCl)c1ccncc1 105.6, N-H in ammonia (N) 107.2; formed C-N in NC(=C=O)CCCl 84.0, C-H in pyridine (c1ccncc1) 111.9; ΔH 212.8 - 195.9 = 16.9 kcal/mol

O=C=C(CCO)Cc1ccco1 + hydrogen ([H][H]) → O=C=CCCO + 2-methylfuran (Cc1ccco1); broken C-C in O=C=C(CCO)Cc1ccco1 75.6, H-H in hydrogen ([H][H]) 104.1; formed C-H in O=C=CCCO 101.7, C-H in 2-methylfuran (Cc1ccco1) 87.0; ΔH 179.7 - 188.7 = -9.0 kcal/mol

O=C=C(CCc1ccccc1)Cc1ccccc1 + chlorine (ClCl) → chlorobenzene (Clc1ccccc1) + O=C=C(CCl)CCc1ccccc1; broken C-C in O=C=C(CCc1ccccc1)Cc1ccccc1 92.2, Cl-Cl in chlorine (ClCl) 57.8; formed C-Cl in chlorobenzene (Clc1ccccc1) 96.9, C-Cl in O=C=C(CCl)CCc1ccccc1 73.1; ΔH 150.0 - 170.0 = -20.0 kcal/mol